Geometry (calculated, isolated molecules, Å, at the energy minimum)

24
C6H14O4
H 2.3522 0.5804 -1.8989
H -0.4622 -2.7615 1.3262
C 1.5349 1.2820 -2.0293
H -0.2098 2.9313 -1.1415
H -2.7999 0.7559 0.8954
O 1.2131 -1.7252 -0.4886
C 1.3832 -1.7363 0.9133
H 0.6515 -0.9680 -0.6913
C -0.5040 1.8806 -1.0749
H -0.2431 0.2365 1.8284
O -1.2952 1.7530 0.0544
H -1.0624 1.5912 -1.9776
O 0.6403 1.0720 -0.9538
H 0.3230 -2.0533 2.7386
H -2.5997 0.4570 -0.8675
C -0.8146 -0.6691 1.6085
O -1.3612 -0.5789 0.2935
H 1.0486 1.0908 -2.9903
H 1.9191 2.3055 -2.0229
H 2.0376 -2.5788 1.1330
C 0.0806 -1.8864 1.6857
C -2.0859 0.5859 0.0868
H -1.6389 -0.7413 2.3261
H 1.8927 -0.8237 1.2467

Structure: COCOCOCCCO

21
C5H9F3O4
C -2.9266 0.2207 -2.0061
H 0.1300 1.3972 -1.2457
F 2.8346 -1.8823 2.3364
O -0.7168 -0.1751 -0.2151
H 0.8364 -0.4514 1.7113
C 1.4919 0.3932 1.5008
F 2.0436 -2.1023 0.3555
C 2.9368 -1.4193 1.0840
O 0.9460 1.2534 0.5720
H 1.1215 -0.0789 -0.9969
O -2.3931 1.1795 -1.1071
H -2.1463 -0.4295 -2.4009
H -1.6313 1.4249 0.7158
H 1.6958 0.9737 2.3933
C -1.8690 0.6033 0.0422
O 2.7570 -0.0968 1.0113
C 0.3958 0.6000 -0.5558
H -2.5795 -0.0876 0.4997
F 4.1431 -1.7046 0.6314
H -3.3875 0.7739 -2.8176
H -3.6824 -0.3920 -1.5083

Structure: COCOCOCOC(F)(F)F

27
C10H13ClO3
C 1.4981 -0.7323 -0.1145
C -1.0923 -3.5424 1.8213
H -1.8924 -3.9547 -0.1211
H 0.5914 2.4178 -2.7657
H -1.7356 3.4238 -1.3159
H -0.4037 -2.3166 -1.2451
C -1.1773 -3.3793 0.4475
H -0.1416 -2.9516 3.6485
C 0.5844 -1.7208 0.5594
C -0.9592 4.1064 -1.6607
Cl -2.1342 -4.6774 2.6119
C -0.3362 -2.4607 -0.1746
C 0.6480 -1.9016 1.9418
C 0.1375 1.1698 0.1887
H 2.5396 -1.0079 0.0413
O -0.0859 1.4148 -1.1791
H 0.1379 2.1000 0.7538
O 0.3191 3.7123 -1.1932
C 0.7061 2.4679 -1.6808
C -0.1870 -2.8076 2.5793
H -0.9747 4.1402 -2.7534
O 1.3828 0.5791 0.4299
H 1.7469 2.3371 -1.3891
H -0.6788 0.5192 0.5034
H -1.1462 5.1004 -1.2673
H 1.3529 -1.3209 2.5216
H 1.3007 -0.7148 -1.1880

Structure: COCOCOCc1ccc(Cl)cc1